## Conformers (calculated, gas phase, atoms numbered as in the SMILES, hydrogens last, ±0.004 eV)

### CC[C@@H](Br)[P@](C)c1nnn(P(C)C)n1

conformer  shape                                                                       relative energy (eV)
1          C1-C2-C3-Br4 63°; C2-C3-P5-C6 -76°; C3-P5-C7-N8 -60°; N9-N10-P11-C12 -130°  0.000
2          C1-C2-C3-Br4 66°; C2-C3-P5-C6 169°; C3-P5-C7-N8 49°; N9-N10-P11-C12 131°    0.004
3          C1-C2-C3-Br4 -68°; C2-C3-P5-C6 163°; C3-P5-C7-N8 54°; N9-N10-P11-C12 -137°  0.023
4          C1-C2-C3-Br4 169°; C2-C3-P5-C6 -75°; C3-P5-C7-N8 -61°; N9-N10-P11-C12 129°  0.025
5          C1-C2-C3-Br4 64°; C2-C3-P5-C6 -76°; C3-P5-C7-N8 128°; N9-N10-P11-C12 48°    0.029

### NCc1cc(B(O)O)on1

conformer  shape                                                                                      relative energy (eV)
1          H11-N1-C2-C3 -60°; N1-C2-C3-C4 73°; C4-C5-B6-O7 0°; C5-B6-O7-H16 180°; C5-B6-O8-H17 0°     0.000
2          H11-N1-C2-C3 -72°; N1-C2-C3-C4 52°; C4-C5-B6-O7 2°; C5-B6-O7-H16 0°; C5-B6-O8-H17 180°     0.216
3          H11-N1-C2-C3 -65°; N1-C2-C3-C4 56°; C4-C5-B6-O7 0°; C5-B6-O7-H16 -179°; C5-B6-O8-H17 180°  0.286

### C=C(Br)CO/C=C/CC(C)=O

conformer  shape                                                                                      relative energy (eV)
1          C1-C2-C4-O5 -1°; C2-C4-O5-C6 177°; C4-O5-C6-C7 1°; C6-C7-C8-C9 126°; C7-C8-C9-C10 -169°    0.000
2          C1-C2-C4-O5 8°; C2-C4-O5-C6 81°; C4-O5-C6-C7 -5°; C6-C7-C8-C9 118°; C7-C8-C9-C10 -66°      0.013
3          C1-C2-C4-O5 5°; C2-C4-O5-C6 83°; C4-O5-C6-C7 -7°; C6-C7-C8-C9 -114°; C7-C8-C9-C10 85°      0.016
4          C1-C2-C4-O5 -5°; C2-C4-O5-C6 -83°; C4-O5-C6-C7 9°; C6-C7-C8-C9 108°; C7-C8-C9-C10 73°      0.037
5          C1-C2-C4-O5 -1°; C2-C4-O5-C6 -77°; C4-O5-C6-C7 159°; C6-C7-C8-C9 120°; C7-C8-C9-C10 -176°  0.040

### C=C(Br)CO/C=C\CC(C)=O

conformer  shape                                                                                      relative energy (eV)
1          C1-C2-C4-O5 1°; C2-C4-O5-C6 79°; C4-O5-C6-C7 -171°; C6-C7-C8-C9 78°; C7-C8-C9-C10 -176°    0.000
2          C1-C2-C4-O5 -1°; C2-C4-O5-C6 -79°; C4-O5-C6-C7 166°; C6-C7-C8-C9 101°; C7-C8-C9-C10 -81°   0.021
3          C1-C2-C4-O5 5°; C2-C4-O5-C6 83°; C4-O5-C6-C7 -162°; C6-C7-C8-C9 105°; C7-C8-C9-C10 86°     0.034
4          C1-C2-C4-O5 -123°; C2-C4-O5-C6 69°; C4-O5-C6-C7 178°; C6-C7-C8-C9 103°; C7-C8-C9-C10 -84°  0.047
5          C1-C2-C4-O5 1°; C2-C4-O5-C6 -175°; C4-O5-C6-C7 -162°; C6-C7-C8-C9 -99°; C7-C8-C9-C10 80°   0.061